**Computed bond strengths of CC=C=CCC#N (isolated molecules, 298.15 K, ±0.019 eV)**

bond	radicals formed	bond dissociation enthalpy (eV)
C-C	[CH]=C=CC + [CH2]C#N	3.089
C-C	methyl radical ([CH3]) + [CH]=C=CCC#N	3.492
C-H	CC=C=C[CH]C#N + hydrogen atom ([H])	3.553
C-H	C[C]=C=CCC#N + hydrogen atom ([H])	3.792
C-H	[CH2]C=C=CCC#N + hydrogen atom ([H])	3.871
C-H	CC=C=[C]CC#N + hydrogen atom ([H])	3.930
C-C	[CH2]C=C=CC + [C]#N	4.633